Heats of reaction (calculated, isolated molecules, 298.15 K, machine-learned potential, ±0.7 kcal/mol)

reaction: type; reaction enthalpy (kcal/mol)
- CNC(=O)C(C=O)C=Cc1ccncc1 + O → O=CC(C=Cc1ccncc1)C(=O)O + CN: reverse of the condensation of the acid with methylamine; 9.0
- O=CC(C=Cc1ccnc(Cl)c1)C(=O)O + Cl → O=CC(C=Cc1ccncc1)C(=O)O + ClCl: reverse of the chlorination of the aromatic ring; 30.8
- O=C(O)C(C=Cc1ccncc1)CO → O=CC(C=Cc1ccncc1)C(=O)O + [H][H]: reverse of the hydrogenation of the C=O bond; 21.6
- O=CC(C=Cc1ccncc1Cl)C(=O)O + Cl → O=CC(C=Cc1ccncc1)C(=O)O + ClCl: reverse of the chlorination of the aromatic ring; 28.3
- O=CC(CCc1ccncc1)C(=O)O → O=CC(C=Cc1ccncc1)C(=O)O + [H][H]: reverse of the hydrogenation of the C=C bond; 28.7
- O=CC(C(=O)O)C1CC=CCC1c1ccncc1 → O=CC(C=Cc1ccncc1)C(=O)O + C=CC=C: reverse of the Diels-Alder reaction with 1,3-butadiene; 39.0
- O=CC(CC(O)c1ccncc1)C(=O)O → O=CC(C=Cc1ccncc1)C(=O)O + O: reverse of the addition of water to the C=C bond; 11.4
- O=CC(CC(Br)c1ccncc1)C(=O)O → O=CC(C=Cc1ccncc1)C(=O)O + Br: reverse of the addition of hydrogen bromide to the C=C bond; 16.1
- C=CC(F)C=O + O=C=O → O=CC(F)C=CC(=O)O: reverse of the loss of carbon dioxide; 5.4
- O=CC(F)CC(Br)C(=O)O → O=CC(F)C=CC(=O)O + Br: reverse of the addition of hydrogen bromide to the C=C bond; 14.0
- CN=CC(F)C=CC(=O)O + O → O=CC(F)C=CC(=O)O + CN: reverse of the imine formation with methylamine; 7.0
- CNC(=O)C=CC(F)C=O + O → O=CC(F)C=CC(=O)O + CN: reverse of the condensation of the acid with methylamine; 6.0
- O=CC(F)C(Cl)CC(=O)O → O=CC(F)C=CC(=O)O + Cl: reverse of the addition of hydrogen chloride to the C=C bond; 13.0
- O=CC(F)(Cl)C=CC(=O)O + Cl → O=CC(F)C=CC(=O)O + ClCl: reverse of the chlorination of a saturated carbon; 28.0
- O=C(O)C=CC(F)C(O)O → O=CC(F)C=CC(=O)O + O: reverse of the hydration of the carbonyl group; 9.7
- O=CC(F)C(O)CC(=O)O → O=CC(F)C=CC(=O)O + O: reverse of the addition of water to the C=C bond; 12.7
- O=CC(F)CC(Br)c1cccs1 → O=CC(F)C=Cc1cccs1 + Br: reverse of the addition of hydrogen bromide to the C=C bond; 14.3
- O=CC(F)C(O)Cc1cccs1 → O=CC(F)C=Cc1cccs1 + O: reverse of the addition of water to the C=C bond; 8.6
- O=CC(F)C1CC=CCC1c1cccs1 → O=CC(F)C=Cc1cccs1 + C=CC=C: reverse of the Diels-Alder reaction with 1,3-butadiene; 38.9
- O=CC(F)CCc1cccs1 → O=CC(F)C=Cc1cccs1 + [H][H]: reverse of the hydrogenation of the C=C bond; 27.7
- OC(O)C(F)C=Cc1cccs1 → O=CC(F)C=Cc1cccs1 + O: reverse of the hydration of the carbonyl group; 10.1
- CN=CC(F)C=Cc1cccs1 + O → O=CC(F)C=Cc1cccs1 + CN: reverse of the imine formation with methylamine; 6.5
- ON=CC(F)C=Cc1cccs1 + O → O=CC(F)C=Cc1cccs1 + NO: reverse of the oxime formation; 13.8
- O=CC(F)(Cl)C=Cc1cccs1 + Cl → O=CC(F)C=Cc1cccs1 + ClCl: reverse of the chlorination of a saturated carbon; 29.3